# Bonds broken and formed, calculated (isolated molecules, 298.15 K, bond dissociation enthalpies in kJ/mol, ±2 kJ/mol)

CC(C)(C[N+](=O)[O-])C(=O)O + N → N[N+](=O)[O-] + CC(C)(C)C(=O)O; broken N-C in CC(C)(C[N+](=O)[O-])C(=O)O 257, N-H in N 449; formed N-N in N[N+](=O)[O-] 215, C-H in CC(C)(C)C(=O)O 428; ΔH 706 - 643 = 63 kJ/mol